**Deprotonation enthalpies of N#Cc1cocc1CN, calculated (isolated molecules, 298.15 K, ±0.5 kcal/mol)**

ion formed        atom  deprotonation enthalpy (kcal/mol)
N#Cc1cocc1C[NH-]  N     386.1